Calculated isomers of C15H20N2O3 (gas phase, 298.15 K, machine-learned potential, ±0.013 eV)

isomer: enthalpy above the lowest of these (eV)
O=C(O[C@@]12CCCC[C@H]1CCOCC2)c1cccnn1: 0.000
O=C(O[C@@]12CCCC[C@@H]1CCOCC2)c1cccnn1: 0.041